**Electron affinities of radicals, computed (isolated molecules, 298.15 K, from a machine-learned potential, ±0.02 eV)**

radical	anion	electron affinity (eV)
[CH2]S(=O)(=O)OC(C)N	[CH2-]S(=O)(=O)OC(C)N	2.492
[CH2]S(=O)(=O)OCCCC	[CH2-]S(=O)(=O)OCCCC	2.433
[CH2]S(=O)(=O)OC(C)OC	[CH2-]S(=O)(=O)OC(C)OC	2.562
[CH2]S(=O)(=O)OCCBr	[CH2-]S(=O)(=O)OCCBr	2.739
[CH2]S(=O)(=O)OCCCN	[CH2-]S(=O)(=O)OCCCN	2.361
CS(=O)(=O)OCCC[NH]	CS(=O)(=O)OCCC[NH-]	1.677
[CH2]S(=O)(=O)OCCS	[CH2-]S(=O)(=O)OCCS	2.636
CS(=O)(=O)OCC[S]	CS(=O)(=O)OCC[S-]	2.530
[CH2]S(=O)(=O)OC(C)SC	[CH2-]S(=O)(=O)OC(C)SC	2.660
[C]#CCCCO[N+](=O)[O-]	[C-]#CCCCO[N+](=O)[O-]	3.277
CC(CC[O])O[N+](=O)[O-]	CC(CC[O-])O[N+](=O)[O-]	2.380